**Reaction enthalpies from bond strengths, calculated (isolated molecules, 298.15 K, bond dissociation enthalpies in kJ/mol, ±2 kJ/mol)**

Nc1ccc(S)nn1 + C (methane) -> CSc1ccc(N)nn1 + [H][H] (hydrogen): ΔH 53.3 kJ/mol
  broken: S-H in Nc1ccc(S)nn1 348.3, C-H in C (methane) 438.0
  formed: S-C in CSc1ccc(N)nn1 297.6, H-H in [H][H] (hydrogen) 435.4